Torsional profiles of C[C@@H](O)c1ccc(C#N)cc1 (computed, isolated molecules, the rest relaxed at each angle, atoms numbered as in the SMILES, hydrogens last, from a machine-learned potential, ±0.4 kJ/mol):

| C1-C2-C4-C5 angle (degrees) | relative energy (kJ/mol) |
| --- | --- |
| -165 | 14 |
| -150 | 13 |
| -135 | 9 |
| -120 | 4 |
| -105 | 1 |
| -90 | 0 |
| -75 | 0 |
| -60 | 2 |
| -45 | 5 |
| -30 | 7 |
| -15 | 9 |
| 0 | 11 |
| 15 | 14 |
| 30 | 13 |
| 45 | 9 |
| 60 | 4 |
| 75 | 1 |
| 90 | 0 |
| 105 | 0 |
| 120 | 2 |
| 135 | 4 |
| 150 | 7 |
| 165 | 9 |
| 180 | 11 |